Bond dissociation enthalpies (calculated, isolated molecules, 298.15 K, machine-learned potential, ±0.5 kcal/mol)

**Cc1ccncc1N**

| bond | radicals formed | bond dissociation enthalpy (kcal/mol) |
| --- | --- | --- |
| C-H | Cc1[c]cncc1N + [H] | 112.7 |
| C-H | Cc1c[c]ncc1N + [H] | 108.2 |
| C-H | Cc1ccn[c]c1N + [H] | 106.4 |
| C-N | Cc1[c]cncc1 + [NH2] | 104.5 |
| C-C | [CH3] + Nc1[c]ccnc1 | 104.3 |
| N-H | Cc1ccncc1[NH] + [H] | 90.2 |
| C-H | [CH2]c1ccncc1N + [H] | 90.2 |

**Cc1ccncc1S**

| bond | radicals formed | bond dissociation enthalpy (kcal/mol) |
| --- | --- | --- |
| C-H | Cc1[c]cncc1S + [H] | 112.8 |
| C-H | Cc1c[c]ncc1S + [H] | 107.3 |
| C-H | Cc1ccn[c]c1S + [H] | 106.2 |
| C-C | [CH3] + Sc1[c]ccnc1 | 104.2 |
| C-H | [CH2]c1ccncc1S + [H] | 90.2 |
| C-S | Cc1[c]cncc1 + [SH] | 88.0 |
| S-H | Cc1ccncc1[S] + [H] | 80.0 |

**Cc1cnccc1Br**

| bond | radicals formed | bond dissociation enthalpy (kcal/mol) |
| --- | --- | --- |
| C-H | Cc1cnc[c]c1Br + [H] | 114.2 |
| C-H | Cc1cn[c]cc1Br + [H] | 107.7 |
| C-H | Cc1[c]nccc1Br + [H] | 107.1 |
| C-C | [CH3] + Brc1[c]cncc1 | 106.3 |
| C-H | [CH2]c1cnccc1Br + [H] | 90.6 |
| C-Br | Cc1[c]ccnc1 + [Br] | 81.9 |

**Cc1cnccc1C#N**

| bond | radicals formed | bond dissociation enthalpy (kcal/mol) |
| --- | --- | --- |
| C-C | Cc1[c]ccnc1 + [C]#N | 132.0 |
| C-H | Cc1cnc[c]c1C#N + [H] | 114.7 |
| C-H | Cc1cn[c]cc1C#N + [H] | 108.3 |
| C-H | Cc1[c]nccc1C#N + [H] | 107.8 |
| C-C | [CH3] + N#Cc1[c]cncc1 | 107.2 |
| C-H | [CH2]c1cnccc1C#N + [H] | 89.7 |

**Cc1cnccc1C=O**

| bond | radicals formed | bond dissociation enthalpy (kcal/mol) |
| --- | --- | --- |
| C-H | Cc1cnc[c]c1C=O + [H] | 113.5 |
| C-H | Cc1cn[c]cc1C=O + [H] | 108.0 |
| C-H | Cc1[c]nccc1C=O + [H] | 107.7 |
| C-C | [CH3] + O=Cc1[c]cncc1 | 105.9 |
| C-C | Cc1[c]ccnc1 + [CH]=O | 96.0 |
| C-H | Cc1cnccc1[C]=O + [H] | 90.6 |
| C-H | [CH2]c1cnccc1C=O + [H] | 89.2 |

**Cc1cnccc1CN**

| bond | radicals formed | bond dissociation enthalpy (kcal/mol) |
| --- | --- | --- |
| C-H | Cc1cnc[c]c1CN + [H] | 112.7 |
| C-H | Cc1cn[c]cc1CN + [H] | 107.4 |
| C-H | Cc1[c]nccc1CN + [H] | 106.6 |
| C-C | [CH3] + NCc1[c]cncc1 | 103.0 |
| N-H | Cc1cnccc1C[NH] + [H] | 100.1 |
| C-C | Cc1[c]ccnc1 + [CH2]N | 94.2 |
| C-H | [CH2]c1cnccc1CN + [H] | 89.5 |
| C-H | Cc1cnccc1[CH]N + [H] | 78.4 |
| C-N | [CH2]c1ccncc1C + [NH2] | 73.0 |

**Cc1cnccc1O**

| bond | radicals formed | bond dissociation enthalpy (kcal/mol) |
| --- | --- | --- |
| C-H | Cc1cnc[c]c1O + [H] | 113.5 |
| C-O | Cc1[c]ccnc1 + [OH] | 112.7 |
| C-H | Cc1cn[c]cc1O + [H] | 107.4 |
| C-H | Cc1[c]nccc1O + [H] | 107.2 |
| C-C | [CH3] + Oc1[c]cncc1 | 105.1 |
| O-H | Cc1cnccc1[O] + [H] | 92.1 |
| C-H | [CH2]c1cnccc1O + [H] | 90.3 |

**Cc1cnccc1S**

| bond | radicals formed | bond dissociation enthalpy (kcal/mol) |
| --- | --- | --- |
| C-H | Cc1cnc[c]c1S + [H] | 112.3 |
| C-H | Cc1[c]nccc1S + [H] | 106.9 |
| C-H | Cc1cn[c]cc1S + [H] | 106.8 |
| C-C | [CH3] + Sc1[c]cncc1 | 104.5 |
| C-H | [CH2]c1cnccc1S + [H] | 89.7 |
| C-S | Cc1[c]ccnc1 + [SH] | 87.8 |
| S-H | Cc1cnccc1[S] + [H] | 83.4 |